**Reaction thermochemistry, computed (isolated molecules, 298.15 K, machine-learned potential, ±0.6 kcal/mol)**

reaction: reaction enthalpy (kcal/mol); Gibbs energy of reaction (kcal/mol)
C#CCSCC(C)O -> C#CCSCC(C)=O + [H][H]: 15.0; 5.8
C#CCSCC(C)=NC + O -> C#CCSCC(C)=O + CN: 1.4; 0.1
C=CCSCC(C)=O -> C#CCSCC(C)=O + [H][H]: 43.2; 34.1
C#CC(Cl)SCC(C)=O + Cl -> C#CCSCC(C)=O + ClCl: 24.2; 23.7
C#CCSCC(=O)CCl + Cl -> C#CCSCC(C)=O + ClCl: 24.8; 24.0
C#CCSCC(C)(O)OC -> C#CCSCC(C)=O + CO: 9.1; -4.8
C#CCSC + CC(C)=O -> C#CCSCC(C)=O + C: -2.9; -0.3
C#CCSCC(C)(O)C#N -> C#CCSCC(C)=O + C#N: 9.9; -2.2
C#CCSCC + FC(F)F -> C#CCSCC(F)(F)F + C: -7.3; -5.3
C#CCSC + CC(F)(F)F -> C#CCSCC(F)(F)F + C: 0.2; 2.2
C#CCS(=O)CC(F)(F)F + O -> C#CCSCC(F)(F)F + OO: 48.1; 47.0
C#CCSC(Cl)C(F)(F)F + Cl -> C#CCSCC(F)(F)F + ClCl: 22.7; 22.2
C#CC(Cl)SCC(F)(F)F + Cl -> C#CCSCC(F)(F)F + ClCl: 24.2; 23.7
C=CCSCC(F)(F)F -> C#CCSCC(F)(F)F + [H][H]: 42.7; 33.8
C#CCS(=O)CC1CC1 + O -> C#CCSCC1CC1 + OO: 52.2; 50.8
C#CC + CSCC1CC1 -> C#CCSCC1CC1 + C: -2.2; -0.6
C#C + CCSCC1CC1 -> C#CCSCC1CC1 + C: -6.6; -6.5
C#CC(Cl)SCC1CC1 + Cl -> C#CCSCC1CC1 + ClCl: 25.3; 24.7
C#CCSCCCC -> C#CCSCC1CC1 + [H][H]: 35.1; 27.2
C=CCSCC1CC1 -> C#CCSCC1CC1 + [H][H]: 41.4; 32.6
C#CCSCC(C)C -> C#CCSCC1CC1 + [H][H]: 37.2; 29.4
C#CCSCC1(Cl)CC1 + Cl -> C#CCSCC1CC1 + ClCl: 29.2; 28.2
C#CCSCC(C)Cl + Cl -> C#CCSCCC + ClCl: 31.3; 30.3
C#CCSCC + CC -> C#CCSCCC + C: -2.8; -2.1
C=CCSCCC -> C#CCSCCC + [H][H]: 42.2; 33.3
C#CCS(=O)CCC + O -> C#CCSCCC + OO: 52.5; 51.4
C#C + CCCSCC -> C#CCSCCC + C: -6.2; -6.1
C#CCSC(Cl)CC + Cl -> C#CCSCCC + ClCl: 30.4; 29.7
C#CCS(=O)CCN + O -> C#CCSCCN + OO: 52.3; 50.8
C#CCSCC + CN -> C#CCSCCN + C: -5.3; -3.1
C#CCSC + CCN -> C#CCSCCN + C: -4.2; -1.8
C#CCSC(Cl)CN + Cl -> C#CCSCCN + ClCl: 29.9; 29.4
C#CCSCC(N)Cl + Cl -> C#CCSCCN + ClCl: 34.4; 33.6
C=CCSCCN -> C#CCSCCN + [H][H]: 42.3; 33.3
C#CCSC=C + O -> C#CCSCCO: -10.3; 1.5
C#CCSC + CCO -> C#CCSCCO + C: -4.8; -2.1
C=CCSCCO -> C#CCSCCO + [H][H]: 40.9; 32.2
C#CC(Cl)SCCO + Cl -> C#CCSCCO + ClCl: 25.1; 24.4
C#CCSCC=O + [H][H] -> C#CCSCCO: -18.5; -9.5
C#CC + CSCCO -> C#CCSCCO + C: -1.2; 0.4
C#CCSCC(O)Cl + Cl -> C#CCSCCO + ClCl: 33.0; 32.4
C#CCS(=O)CCO + O -> C#CCSCCO + OO: 52.9; 51.1